Computed geometry (isolated molecules, Å, at the energy minimum)

COCOC(=O)CB(O)O, C4H9BO5

Rotational constants (GHz): 2.758, 0.599, 0.575

19
C4H9BO5
C -1.92 -2.14 1.24
O -0.54 -1.97 1.51
C 0.25 -2.13 0.39
O 0.06 -1.05 -0.54
C 0.80 0.05 -0.32
O 1.63 0.13 0.55
C 0.49 1.15 -1.30
B 0.65 2.61 -0.69
O 1.39 2.86 0.41
O 0.03 3.62 -1.35
H -2.28 -1.39 0.54
H -2.44 -2.03 2.19
H -2.11 -3.14 0.84
H 1.28 -2.15 0.72
H -0.03 -3.01 -0.18
H -0.48 0.99 -1.76
H 1.23 1.06 -2.10
H 1.76 2.04 0.77
H 0.21 4.47 -0.93

NC1=C[C@@H]1CC(=O)O, C5H7NO2

Rotational constants (GHz): 4.173, 1.412, 1.098

15
C5H7NO2
N -0.53 -2.11 -0.87
C -0.34 -0.83 -1.27
C -0.06 0.11 -2.14
C -0.54 0.55 -0.77
C 0.41 1.11 0.27
C 0.24 0.45 1.61
O -0.15 -0.67 1.80
O 0.62 1.25 2.63
H -0.08 -2.82 -1.41
H -0.47 -2.22 0.13
H 0.21 0.43 -3.12
H -1.56 0.91 -0.65
H 0.31 2.19 0.39
H 1.44 0.92 -0.04
H 0.51 0.73 3.44

C#Cc1cccc(N(C(=O)Cc2ncc(OC)c(C)n2)C(F)F)c1, C17H15F2N3O2

Rotational constants (GHz): 0.308, 0.214, 0.164

39
C17H15F2N3O2
C -5.08 0.15 0.72
C -3.90 -0.01 0.92
C -2.50 -0.20 1.15
C -1.92 -1.47 1.00
C -0.57 -1.65 1.23
C 0.24 -0.57 1.57
C -0.33 0.70 1.70
N 0.49 1.82 2.03
C 0.83 2.82 1.12
O 1.48 3.78 1.45
C 0.33 2.64 -0.30
C 0.70 1.32 -0.92
N 1.95 0.92 -0.80
C 2.27 -0.27 -1.33
C 1.32 -1.05 -1.97
O 1.53 -2.27 -2.51
C 2.85 -2.78 -2.42
C 0.01 -0.54 -2.07
C -1.07 -1.32 -2.74
N -0.28 0.65 -1.55
C 0.95 1.95 3.36
F 1.72 0.89 3.71
F -0.10 1.94 4.22
C -1.69 0.88 1.51
H -6.11 0.30 0.55
H -2.55 -2.30 0.72
H -0.13 -2.63 1.12
H 1.30 -0.69 1.73
H -0.75 2.75 -0.33
H 0.78 3.45 -0.87
H 3.29 -0.58 -1.23
H 3.16 -2.89 -1.38
H 2.84 -3.75 -2.90
H 3.56 -2.13 -2.94
H -1.99 -0.75 -2.71
H -0.79 -1.55 -3.77
H -1.21 -2.28 -2.23
H 1.51 2.87 3.47
H -2.13 1.86 1.64

O=C(CCO)Oc1ccccc1, C9H10O3

Rotational constants (GHz): 2.838, 0.441, 0.417

22
C9H10O3
O -0.10 -1.50 -0.05
C 0.88 -0.82 0.13
C 2.28 -1.33 0.29
C 2.31 -2.84 0.42
O 1.83 -3.49 -0.74
O 0.85 0.53 0.22
C -0.40 1.14 0.03
C -1.05 1.65 1.14
C -2.26 2.32 0.96
C -2.80 2.46 -0.32
C -2.13 1.93 -1.42
C -0.92 1.27 -1.25
H 2.85 -1.02 -0.59
H 2.74 -0.85 1.15
H 3.34 -3.18 0.56
H 1.74 -3.15 1.30
H 0.90 -3.25 -0.81
H -0.62 1.53 2.12
H -2.78 2.72 1.81
H -3.74 2.97 -0.46
H -2.54 2.04 -2.41
H -0.38 0.85 -2.09

CC(C)(C)/C=C(\C[Si](C)(C)c1nn[nH]n1)NC(=O)c1cnc[nH]1, C14H23N7OSi

Rotational constants (GHz): 0.263, 0.200, 0.124

46
C14H23N7OSi
C -2.25 2.54 2.69
C -1.67 2.34 1.28
C -2.72 2.81 0.27
C -0.41 3.20 1.18
C -1.39 0.85 1.14
C -0.83 0.20 0.11
C -0.29 0.83 -1.15
Si 1.59 0.83 -1.28
C 2.19 2.26 -2.30
C 2.41 0.78 0.39
C 2.03 -0.75 -2.20
N 1.18 -1.81 -2.33
N 1.79 -2.73 -3.02
N 2.98 -2.23 -3.29
N 3.19 -1.01 -2.82
N -0.63 -1.20 0.09
C -0.86 -2.09 1.09
O -1.25 -1.82 2.22
C -0.59 -3.50 0.75
C -0.19 -4.23 -0.35
N -0.12 -5.56 -0.04
C -0.48 -5.64 1.22
N -0.77 -4.43 1.74
H -1.53 2.23 3.45
H -3.16 1.96 2.82
H -2.49 3.60 2.85
H -2.96 3.86 0.45
H -3.64 2.23 0.38
H -2.39 2.71 -0.76
H 0.34 2.87 1.90
H -0.66 4.24 1.39
H 0.04 3.17 0.19
H -1.69 0.24 1.98
H -0.69 0.30 -2.02
H -0.63 1.86 -1.23
H 2.03 3.21 -1.78
H 3.25 2.17 -2.51
H 1.66 2.31 -3.26
H 3.49 0.65 0.28
H 2.23 1.70 0.94
H 2.03 -0.05 0.99
H 3.66 -2.74 -3.82
H -0.28 -1.59 -0.78
H 0.05 -3.87 -1.33
H -0.54 -6.55 1.80
H -1.07 -4.19 2.67

CC(C)COCO, C5H12O2

Rotational constants (GHz): 5.364, 1.253, 1.179

19
C5H12O2
C 1.19 0.85 -1.20
C -0.12 0.09 -1.14
C -0.09 -1.13 -2.05
C -0.43 -0.35 0.27
O -0.59 0.80 1.10
C -0.84 0.48 2.43
O 0.27 -0.09 3.09
H 2.01 0.21 -0.87
H 1.17 1.73 -0.56
H 1.41 1.17 -2.22
H -0.93 0.76 -1.46
H 0.70 -1.81 -1.75
H -1.04 -1.67 -2.03
H 0.10 -0.83 -3.09
H 0.38 -0.98 0.65
H -1.36 -0.94 0.30
H -1.63 -0.28 2.51
H -1.15 1.41 2.90
H 0.96 0.58 3.12